Bond dissociation enthalpy by substituent, calculated (gas phase, 298.15 K, machine-learned potential, ±0.6 kcal/mol):

substituent     molecule                 product                         bond dissociation enthalpy (kcal/mol)
vinyl           C=CCOCOCc1cccs1          [CH2]OCC=C + [O]Cc1cccs1        90.0
phenoxy         c1ccc(OCOCOCc2cccs2)cc1  [CH2]OCOc1ccccc1 + [O]Cc1cccs1  90.2
H               COCOCc1cccs1             [CH2]OC + [O]Cc1cccs1           90.3
tert-butyl      CC(C)(C)COCOCc1cccs1     [CH2]OCC(C)(C)C + [O]Cc1cccs1   90.7
chloromethyl    ClCCOCOCc1cccs1          [CH2]OCCCl + [O]Cc1cccs1        91.3
methylsulfinyl  CS(=O)COCOCc1cccs1       [CH2]OCS(C)=O + [O]Cc1cccs1     91.9
acetoxy         CC(=O)OCOCOCc1cccs1      [CH2]OCOC(C)=O + [O]Cc1cccs1    92.0